Conformers of C=CO[C@@H](/C=C\N(C)C)C(F)(F)F, computed (isolated molecules, atoms numbered as in the SMILES, hydrogens last, ±0.1 kcal/mol)

conformer  shape                                                                                       relative energy (kcal/mol)
1          C1-C2-O3-C4 -4°; C2-O3-C4-C5 79°; O3-C4-C5-C6 -120°; C5-C6-N7-C8 -29°; O3-C4-C10-F11 -64°   0.00
2          C1-C2-O3-C4 10°; C2-O3-C4-C5 142°; O3-C4-C5-C6 -136°; C5-C6-N7-C8 8°; O3-C4-C10-F11 57°     1.35
3          C1-C2-O3-C4 -177°; C2-O3-C4-C5 72°; O3-C4-C5-C6 -119°; C5-C6-N7-C8 155°; O3-C4-C10-F11 59°  1.77
4          C1-C2-O3-C4 171°; C2-O3-C4-C5 152°; O3-C4-C5-C6 -139°; C5-C6-N7-C8 9°; O3-C4-C10-F11 -62°   1.77
5          C1-C2-O3-C4 5°; C2-O3-C4-C5 145°; O3-C4-C5-C6 -107°; C5-C6-N7-C8 69°; O3-C4-C10-F11 58°     2.01